Electron affinities of radicals, computed (gas phase, 298.15 K, ±0.6 kcal/mol)

radical: anion | electron affinity (kcal/mol)
[CH2]C(=O)C1CC([N+](=O)[O-])OC1=O: [CH2-]C(=O)C1CC([N+](=O)[O-])OC1=O | 62.7
CC(=O)[C]1CC([N+](=O)[O-])OC1=O: CC(=O)[C-]1CC([N+](=O)[O-])OC1=O | 77.6
[CH2]C(=O)C1CC(c2ccccc2)C(=O)O1: [CH2-]C(=O)C1CC(c2ccccc2)C(=O)O1 | 58.4
CC(=O)[C]1CC(c2ccccc2)C(=O)O1: CC(=O)[C-]1CC(c2ccccc2)C(=O)O1 | 45.8
CC(=O)C1C[C](c2ccccc2)C(=O)O1: CC(=O)C1C[C-](c2ccccc2)C(=O)O1 | 54.5
[CH2]C(=O)C1CC(c2ccccc2)OC1=O: [CH2-]C(=O)C1CC(c2ccccc2)OC1=O | 55.3
CC(=O)[C]1CC(c2ccccc2)OC1=O: CC(=O)[C-]1CC(c2ccccc2)OC1=O | 66.9
[CH2]C(=O)NC1CC(Br)C(=O)O1: [CH2-]C(=O)NC1CC(Br)C(=O)O1 | 52.1
CC(=O)[N]C1CC(Br)C(=O)O1: CC(=O)[N-]C1CC(Br)C(=O)O1 | 83.8
CC(=O)NC1C[C](Br)C(=O)O1: CC(=O)NC1C[C-](Br)C(=O)O1 | 56.0